## Conformers, calculated (isolated molecules, atoms numbered as in the SMILES, hydrogens last, ±0.1 kcal/mol)

### O=C[C@@]12C[C@@H]([C@H](O)[C@@H]3C[C@H]4CCCC[C@@H]4CCCN3)N[C@@H]1CCN2

conformer  shape                                                                                                                                                                                  relative energy (kcal/mol)
1          O1-C2-C3-C4 -16°; C4-C5-C6-O7 59°; C5-C6-O7-H30 143°; C5-C6-C8-C9 -73°; C9 on C10 equatorial; C16 on C15 equatorial; hydrogen bond N20-H···O7 2.26 Å                                   0.00
2          O1-C2-C3-C4 135°; C4-C5-C6-O7 65°; C5-C6-O7-H30 -167°; C5-C6-C8-C9 -68°; hydrogen bond O7-H···N19 2.08 Å; hydrogen bond N20-H···O7 2.21 Å; hydrogen bond N24-H···O1 2.18 Å             0.63
3          O1-C2-C3-C4 -24°; C4-C5-C6-O7 -154°; C5-C6-O7-H30 -110°; C5-C6-C8-C9 -148°; C9 on C10 equatorial; C16 on C15 equatorial; hydrogen bond O7-H···N19 2.02 Å                               1.55
4          O1-C2-C3-C4 123°; C4-C5-C6-O7 66°; C5-C6-O7-H30 -71°; C5-C6-C8-C9 -53°; C9 on C10 equatorial; C16 on C15 equatorial; hydrogen bond N19-H···O7 2.27 Å; hydrogen bond N20-H···O7 2.29 Å  2.22
5          O1-C2-C3-C4 134°; C4-C5-C6-O7 62°; C5-C6-O7-H30 -86°; C5-C6-C8-C9 -149°; hydrogen bond O7-H···N19 2.04 Å; hydrogen bond N20-H···O7 2.30 Å; hydrogen bond N24-H···O1 2.18 Å             2.33

### O=C[C@@]12C[C@H]([C@@H](O)[C@@H]3C[C@@H]4CCCC[C@H]4CCCN3)N[C@@H]1CCN2

conformer  shape                                                                                                                                                  relative energy (kcal/mol)
1          O1-C2-C3-C4 127°; C4-C5-C6-O7 -57°; C5-C6-O7-H30 -165°; C5-C6-C8-C9 56°; C9 on C10 equatorial; C16 on C15 equatorial; hydrogen bond N19-H···O7 2.25 Å  0.00
2          O1-C2-C3-C4 124°; C4-C5-C6-O7 155°; C5-C6-O7-H30 51°; C5-C6-C8-C9 173°; C9 on C10 equatorial; C16 on C15 equatorial                                    1.49
3          O1-C2-C3-C4 125°; C4-C5-C6-O7 43°; C5-C6-O7-H30 177°; C5-C6-C8-C9 66°; C9 on C10 equatorial; C16 on C15 equatorial; hydrogen bond N19-H···O7 2.29 Å    2.22
4          O1-C2-C3-C4 -68°; C4-C5-C6-O7 -57°; C5-C6-O7-H30 -163°; C5-C6-C8-C9 -174°; C9 on C10 equatorial; C16 on C15 equatorial                                 2.48
5          O1-C2-C3-C4 -14°; C4-C5-C6-O7 -58°; C5-C6-O7-H30 94°; C5-C6-C8-C9 50°; hydrogen bond O7-H···N19 2.03 Å                                                 4.81

### O=C[C@@]12C[C@H]([C@@H](O)[C@H]3C[C@H]4CCCC[C@@H]4CCCN3)N[C@@H]1CCN2

conformer  shape                                                                                                                                                  relative energy (kcal/mol)
1          O1-C2-C3-C4 -15°; C4-C5-C6-O7 -57°; C5-C6-O7-H30 -45°; C5-C6-C8-C9 170°; C9 on C10 equatorial; C16 on C15 equatorial; hydrogen bond O7-H···N20 2.24 Å  0.00
2          O1-C2-C3-C4 127°; C4-C5-C6-O7 -66°; C5-C6-O7-H30 162°; C5-C6-C8-C9 68°; hydrogen bond O7-H···N19 2.02 Å                                                0.94
3          O1-C2-C3-C4 -88°; C4-C5-C6-O7 -62°; C5-C6-O7-H30 -37°; C5-C6-C8-C9 -67°; C9 on C10 equatorial; C16 on C15 equatorial; hydrogen bond O7-H···N20 2.12 Å  0.97
4          O1-C2-C3-C4 -91°; C4-C5-C6-O7 61°; C5-C6-O7-H30 -73°; C5-C6-C8-C9 179°; C9 on C10 equatorial; C16 on C15 equatorial                                    1.20
5          O1-C2-C3-C4 140°; C4-C5-C6-O7 62°; C5-C6-O7-H30 64°; C5-C6-C8-C9 163°; hydrogen bond N24-H···O1 2.20 Å                                                 2.27